# Enthalpies of isomers, calculated (isolated molecules, 298.15 K)

## C4H6ClF (±0.7 kJ/mol)

isomer      relative enthalpy (kJ/mol)
FC/C=C/CCl  0.0
FC/C=C\CCl  8.3

## C12H10N2O2 (±1.1 kJ/mol)

isomer                               relative enthalpy (kJ/mol)
O=C1N[C@@H](c2ccco2)[C@@H]1c1ccncc1  0.4
O=C1N[C@@H](c2ccco2)[C@H]1c1ccncc1   0.0

## C6H9ClO2 (±0.8 kJ/mol)

isomer            relative enthalpy (kJ/mol)
CC(=O)OC/C=C/CCl  0.0
CC(=O)OC/C=C\CCl  2.3

## C11H14O2Si (±1 kJ/mol)

isomer                       relative enthalpy (kJ/mol)
O=C(/C=C/[SiH3])OCCc1ccccc1  2.9
O=C(/C=C\[SiH3])OCCc1ccccc1  0.0

## C9H5NOS (±2 kJ/mol)

isomer                relative enthalpy (kJ/mol)
N#Cc1ccc(-c2cccs2)o1  37.0
N#Cc1cc2ccc(S)cc2o1   0.0

## CH2N4OS (±1.4 kJ/mol)

isomer     relative enthalpy (kJ/mol)
ONc1nnsn1  0.0
ONc1nnns1  51.4

## C12H19NO2S (±1.1 kJ/mol)

isomer                                             relative enthalpy (kJ/mol)
C#C[C@@H]1C[C@H](NO)C[C@@H]2C[C@@H](S)CO[C@@H]2C1  1.7
C#C[C@@H]1C[C@@H](NO)C[C@@H]2C[C@H](S)CO[C@H]2C1   11.4
C#C[C@@H]1C[C@@H](NO)C[C@H]2C[C@H](S)CO[C@H]2C1    0.0
C#C[C@@H]1C[C@H](NO)C[C@@H]2C[C@@H](S)CO[C@H]2C1   1.8

## C12H13ClO3 (±1.1 kJ/mol)

isomer                       relative enthalpy (kJ/mol)
COc1ccc(COC(=O)/C=C/CCl)cc1  0.0
COc1ccc(COC(=O)/C=C\CCl)cc1  4.7